Calculated conformers (isolated molecules, atoms numbered as in the SMILES, hydrogens last, ±0.4 kJ/mol):

CC[C@@H]1C=C[C@@H](SC)C=C1:

conformer: shape, energy above the lowest (kJ/mol)
1: C1-C2-C3-C4 62°; C5-C6-S7-C8 63°, 0.00
2: C1-C2-C3-C4 -64°; C5-C6-S7-C8 63°, 1.89
3: C1-C2-C3-C4 63°; C5-C6-S7-C8 -162°, 11.14
4: C1-C2-C3-C4 -64°; C5-C6-S7-C8 -76°, 13.04
5: C1-C2-C3-C4 -172°; C5-C6-S7-C8 -75°, 13.08

COC/N=C/CS:

1: C1-O2-C3-N4 -83°; O2-C3-N4-C5 -8°; N4-C5-C6-S7 -114°; C5-C6-S7-H16 62°, 0.00
2: C1-O2-C3-N4 179°; O2-C3-N4-C5 1°; N4-C5-C6-S7 -115°; C5-C6-S7-H16 62°, 1.28
3: C1-O2-C3-N4 177°; O2-C3-N4-C5 -1°; N4-C5-C6-S7 115°; C5-C6-S7-H16 -61°, 1.31
4: C1-O2-C3-N4 68°; O2-C3-N4-C5 128°; N4-C5-C6-S7 117°; C5-C6-S7-H16 -60°, 4.00
5: C1-O2-C3-N4 66°; O2-C3-N4-C5 -177°; N4-C5-C6-S7 -116°; C5-C6-S7-H16 62°, 8.38

COC/N=C\CS:

1: C1-O2-C3-N4 69°; O2-C3-N4-C5 62°; N4-C5-C6-S7 -107°; C5-C6-S7-H16 70°, 0.00
2: C1-O2-C3-N4 -67°; O2-C3-N4-C5 -164°; N4-C5-C6-S7 112°; C5-C6-S7-H16 -57°, 1.15
3: C1-O2-C3-N4 -66°; O2-C3-N4-C5 180°; N4-C5-C6-S7 -111°; C5-C6-S7-H16 59°, 1.69
4: C1-O2-C3-N4 174°; O2-C3-N4-C5 54°; N4-C5-C6-S7 -106°; C5-C6-S7-H16 64°, 3.03
5: C1-O2-C3-N4 -70°; O2-C3-N4-C5 -60°; N4-C5-C6-S7 -130°; C5-C6-S7-H16 62°, 3.21

CC(=O)N[C@H]1C[C@H]2CCC[C@@H]1C2:

1: C1-C2-N4-C5 179°; C2-N4-C5-C6 168°; C6 on C7 axial; C5 on C11 axial, 0.00
2: C1-C2-N4-C5 -11°; C2-N4-C5-C6 160°; C6 on C7 axial; C5 on C11 axial, 9.93
3: C1-C2-N4-C5 8°; C2-N4-C5-C6 77°; C6 on C7 axial; C5 on C11 axial, 10.78
4: C1-C2-N4-C5 -179°; C2-N4-C5-C6 166°, 22.94
5: C1-C2-N4-C5 177°; C2-N4-C5-C6 73°, 26.14

CC(=O)N[C@H]1C[C@@H]2CCC[C@H]1C2:

1: C1-C2-N4-C5 -177°; C2-N4-C5-C6 165°; C6 on C7 axial; C5 on C11 axial, 0.00
2: C1-C2-N4-C5 -178°; C2-N4-C5-C6 -59°; C6 on C7 axial; C5 on C11 axial, 10.84
3: C1-C2-N4-C5 12°; C2-N4-C5-C6 79°; C6 on C7 axial; C5 on C11 axial, 11.72
4: C1-C2-N4-C5 -178°; C2-N4-C5-C6 166°, 23.73
5: C1-C2-N4-C5 176°; C2-N4-C5-C6 74°, 26.52

O=C(N[C@H]1C[C@H]2NCNC[C@H]2N1)c1cccnc1N/C=N/O:

1: O1-C2-N3-C4 14°; C2-N3-C4-C5 -71°; O1-C2-C13-C14 120°; N17-C18-N19-C20 143°; C18-N19-C20-N21 7°; C5 on C6 equatorial; N12 on C11 axial; hydrogen bond N7-H···O1 2.14 Å; hydrogen bond N12-H···O1 2.21 Å; hydrogen bond O22-H···N12 2.04 Å, 0.00
2: O1-C2-N3-C4 8°; C2-N3-C4-C5 -175°; O1-C2-C13-C14 161°; N17-C18-N19-C20 1°; C18-N19-C20-N21 -178°; C5 on C6 equatorial; N12 on C11 axial; hydrogen bond N12-H···O1 2.29 Å; hydrogen bond N19-H···O1 1.88 Å, 0.49
3: O1-C2-N3-C4 -5°; C2-N3-C4-C5 129°; O1-C2-C13-C14 159°; N17-C18-N19-C20 4°; C18-N19-C20-N21 5°; C5 on C6 equatorial; N12 on C11 axial; hydrogen bond N3-H···N7 2.16 Å; hydrogen bond N19-H···O1 1.80 Å, 11.56
4: O1-C2-N3-C4 -8°; C2-N3-C4-C5 66°; O1-C2-C13-C14 -161°; N17-C18-N19-C20 -6°; C18-N19-C20-N21 -5°; C5 on C6 equatorial; N12 on C11 axial; hydrogen bond N19-H···O1 1.83 Å, 31.28